Calculated bond dissociation enthalpies (gas phase, 298.15 K, some bonds left out, ±0.02 eV)

**NC(=O)C=CB(O)O**

{"bond": "C-N", "radicals_formed": "amino radical ([NH2]) + O=[C]C=CB(O)O", "bond_dissociation_enthalpy_ev": 4.208}
{"bond": "C-C", "radicals_formed": "N[C]=O + [CH]=CB(O)O", "bond_dissociation_enthalpy_ev": 4.379}
{"bond": "C-B", "radicals_formed": "[CH]=CC(N)=O + O[B]O", "bond_dissociation_enthalpy_ev": 5.207}
{"bond": "N-H", "radicals_formed": "[NH]C(=O)C=CB(O)O + hydrogen atom ([H])", "bond_dissociation_enthalpy_ev": 5.051}
{"bond": "C-H", "radicals_formed": "NC(=O)[C]=CB(O)O + hydrogen atom ([H])", "bond_dissociation_enthalpy_ev": 4.609}
{"bond": "C-H", "radicals_formed": "NC(=O)C=[C]B(O)O + hydrogen atom ([H])", "bond_dissociation_enthalpy_ev": 4.577}
{"bond": "O-H", "radicals_formed": "NC(=O)C=CB([O])O + hydrogen atom ([H])", "bond_dissociation_enthalpy_ev": 5.073}

**FC(F)(F)C1COCO1**

{"bond": "C-F", "radicals_formed": "fluorine atom ([F]) + F[C](F)C1COCO1", "bond_dissociation_enthalpy_ev": 5.535}
{"bond": "C-C", "radicals_formed": "F[C](F)F + [CH]1COCO1", "bond_dissociation_enthalpy_ev": 4.107}
{"bond": "C-H", "radicals_formed": "FC(F)(F)[C]1COCO1 + hydrogen atom ([H])", "bond_dissociation_enthalpy_ev": 4.196}
{"bond": "C-H", "radicals_formed": "FC(F)(F)C1[CH]OCO1 + hydrogen atom ([H])", "bond_dissociation_enthalpy_ev": 4.145}
{"bond": "C-H", "radicals_formed": "FC(F)(F)C1CO[CH]O1 + hydrogen atom ([H])", "bond_dissociation_enthalpy_ev": 4.120}

**COCC(=O)N(C)C**

{"bond": "C-O", "radicals_formed": "methyl radical ([CH3]) + CN(C)C(=O)C[O]", "bond_dissociation_enthalpy_ev": 3.634}
{"bond": "C-O", "radicals_formed": "methoxy radical (C[O]) + [CH2]C(=O)N(C)C", "bond_dissociation_enthalpy_ev": 3.508}
{"bond": "C-C", "radicals_formed": "[CH2]OC + CN(C)[C]=O", "bond_dissociation_enthalpy_ev": 3.471}
{"bond": "C-N", "radicals_formed": "COC[C]=O + C[N]C", "bond_dissociation_enthalpy_ev": 3.911}
{"bond": "C-N", "radicals_formed": "C[N]C(=O)COC + methyl radical ([CH3])", "bond_dissociation_enthalpy_ev": 3.858}
{"bond": "C-H", "radicals_formed": "[CH2]OCC(=O)N(C)C + hydrogen atom ([H])", "bond_dissociation_enthalpy_ev": 4.193}
{"bond": "C-H", "radicals_formed": "CO[CH]C(=O)N(C)C + hydrogen atom ([H])", "bond_dissociation_enthalpy_ev": 3.911}
{"bond": "C-H", "radicals_formed": "[CH2]N(C)C(=O)COC + hydrogen atom ([H])", "bond_dissociation_enthalpy_ev": 4.027}